# Conformers, computed (isolated molecules, atoms numbered as in the SMILES, hydrogens last, ±0.1 kcal/mol)

## COc1ccc(COC(=S)CC=O)cc1

conformer: shape | energy above the lowest (kcal/mol)
1: C1-O2-C3-C4 1°; C5-C6-C7-O8 119°; C6-C7-O8-C9 170°; C7-O8-C9-S10 6°; O8-C9-C11-C12 74° | 0.00
2: C1-O2-C3-C4 -179°; C5-C6-C7-O8 73°; C6-C7-O8-C9 -173°; C7-O8-C9-S10 -5°; O8-C9-C11-C12 -76° | 0.02
3: C1-O2-C3-C4 0°; C5-C6-C7-O8 90°; C6-C7-O8-C9 175°; C7-O8-C9-S10 0°; O8-C9-C11-C12 63° | 0.19
4: C1-O2-C3-C4 -180°; C5-C6-C7-O8 -105°; C6-C7-O8-C9 89°; C7-O8-C9-S10 5°; O8-C9-C11-C12 70° | 0.34
5: C1-O2-C3-C4 0°; C5-C6-C7-O8 -115°; C6-C7-O8-C9 87°; C7-O8-C9-S10 0°; O8-C9-C11-C12 -76° | 0.57

## COc1ccc(COC(=S)CCC#N)cc1

1: C1-O2-C3-C4 0°; C5-C6-C7-O8 -67°; C6-C7-O8-C9 171°; C7-O8-C9-S10 5°; O8-C9-C11-C12 99° | 0.00
2: C1-O2-C3-C4 -180°; C5-C6-C7-O8 -66°; C6-C7-O8-C9 172°; C7-O8-C9-S10 5°; O8-C9-C11-C12 100° | 0.06
3: C1-O2-C3-C4 0°; C5-C6-C7-O8 57°; C6-C7-O8-C9 79°; C7-O8-C9-S10 4°; O8-C9-C11-C12 93° | 0.33
4: C1-O2-C3-C4 180°; C5-C6-C7-O8 108°; C6-C7-O8-C9 169°; C7-O8-C9-S10 6°; O8-C9-C11-C12 29° | 0.44
5: C1-O2-C3-C4 0°; C5-C6-C7-O8 -114°; C6-C7-O8-C9 -170°; C7-O8-C9-S10 -6°; O8-C9-C11-C12 -30° | 0.48

## COc1ccc(COC(=S)CCC(=O)O)cc1

1: C1-O2-C3-C4 0°; C5-C6-C7-O8 -86°; C6-C7-O8-C9 177°; C7-O8-C9-S10 1°; O8-C9-C11-C12 159° | 0.00
2: C1-O2-C3-C4 0°; C5-C6-C7-O8 90°; C6-C7-O8-C9 179°; C7-O8-C9-S10 -1°; O8-C9-C11-C12 -171° | 0.00
3: C1-O2-C3-C4 0°; C5-C6-C7-O8 23°; C6-C7-O8-C9 77°; C7-O8-C9-S10 3°; O8-C9-C11-C12 147° | 0.18
4: C1-O2-C3-C4 0°; C5-C6-C7-O8 78°; C6-C7-O8-C9 92°; C7-O8-C9-S10 5°; O8-C9-C11-C12 86° | 1.30
5: C1-O2-C3-C4 1°; C5-C6-C7-O8 -59°; C6-C7-O8-C9 -82°; C7-O8-C9-S10 -4°; O8-C9-C11-C12 72° | 1.67

## COc1ccc(COC(=S)COC(C)=O)cc1

1: C1-O2-C3-C4 180°; C5-C6-C7-O8 115°; C6-C7-O8-C9 168°; C7-O8-C9-S10 7°; O8-C9-C11-O12 2° | 0.00
2: C1-O2-C3-C4 -179°; C5-C6-C7-O8 74°; C6-C7-O8-C9 -178°; C7-O8-C9-S10 -1°; O8-C9-C11-O12 -180° | 0.53
3: C1-O2-C3-C4 -1°; C5-C6-C7-O8 -110°; C6-C7-O8-C9 -177°; C7-O8-C9-S10 -1°; O8-C9-C11-O12 -175° | 0.57
4: C1-O2-C3-C4 -1°; C5-C6-C7-O8 37°; C6-C7-O8-C9 76°; C7-O8-C9-S10 5°; O8-C9-C11-O12 -13° | 0.79
5: C1-O2-C3-C4 0°; C5-C6-C7-O8 115°; C6-C7-O8-C9 -87°; C7-O8-C9-S10 -1°; O8-C9-C11-O12 10° | 1.21

## COc1ccc(COC(=S)C[N+](=O)[O-])cc1

1: C1-O2-C3-C4 -1°; C5-C6-C7-O8 53°; C6-C7-O8-C9 76°; C7-O8-C9-S10 8°; O8-C9-C11-N12 38° | 0.00
2: C1-O2-C3-C4 -180°; C5-C6-C7-O8 107°; C6-C7-O8-C9 175°; C7-O8-C9-S10 6°; O8-C9-C11-N12 49° | 0.08
3: C1-O2-C3-C4 0°; C5-C6-C7-O8 118°; C6-C7-O8-C9 172°; C7-O8-C9-S10 7°; O8-C9-C11-N12 49° | 0.09
4: C1-O2-C3-C4 1°; C5-C6-C7-O8 -122°; C6-C7-O8-C9 79°; C7-O8-C9-S10 8°; O8-C9-C11-N12 40° | 0.09
5: C1-O2-C3-C4 -180°; C5-C6-C7-O8 97°; C6-C7-O8-C9 175°; C7-O8-C9-S10 5°; O8-C9-C11-N12 51° | 0.10

## COc1ccc(COC(C)=S)cc1

1: C1-O2-C3-C4 1°; C5-C6-C7-O8 -92°; C6-C7-O8-C9 180°; C7-O8-C9-C10 180° | 0.00
2: C1-O2-C3-C4 -179°; C5-C6-C7-O8 64°; C6-C7-O8-C9 85°; C7-O8-C9-C10 -176° | 0.13
3: C1-O2-C3-C4 0°; C5-C6-C7-O8 62°; C6-C7-O8-C9 83°; C7-O8-C9-C10 -177° | 0.37
4: C1-O2-C3-C4 2°; C5-C6-C7-O8 119°; C6-C7-O8-C9 -84°; C7-O8-C9-C10 177° | 0.76
5: C1-O2-C3-C4 -1°; C5-C6-C7-O8 -33°; C6-C7-O8-C9 -74°; C7-O8-C9-C10 -13° | 6.82